**Enthalpies of isomers (computed, gas phase, 298.15 K)**

C16H16 (±0.03 eV)

isomer: ΔH relative to the lowest isomer listed (eV)
c1ccc(-c2cccc(CC3CC3)c2)cc1: 0.000
c1ccc(Cc2ccc(C3CC3)cc2)cc1: 0.064
c1cc(C2CC2)c2cc(C3CC3)ccc2c1: 0.658

C17H30N2OS2 (±0.014 eV)

C[C@@]12CSCCC[C@@H]1[C@@H](CN[C@@H]1C[C@@H]3NCO[C@@H]3C1)CSC2: 0.000
C[C@@]12CSCCC[C@@H]1[C@H](CN[C@@H]1C[C@H]3NCO[C@@H]3C1)CSC2: 0.540
C[C@@]12CSCCC[C@@H]1[C@H](CN[C@H]1C[C@H]3NCO[C@@H]3C1)CSC2: 0.598

C5H7F3N2O2 (±0.01 eV)

O=[N+]([O-])[C@@H]1CN[C@@H](C(F)(F)F)C1: 0.000
O=[N+]([O-])[C@@H]1CN[C@H](C(F)(F)F)C1: 0.063

C9H10O2 (±0.02 eV)

COc1ccc(C=O)c(C)c1: 0.000
O=CCOCc1ccccc1: 0.467
C=C[C@H]1C=C[C@@H](C(=O)O)C=C1: 0.496
c1ccc(O[C@@H]2CCO2)cc1: 0.814
C[C@@H]1O[C@H]1Oc1ccccc1: 0.845
C#CCC(=O)CCC(=O)C=C: 1.947
COCC=C=Cc1ccco1: 2.428
C#C[C@@H](C=C)O/C=C/[C@H]1CO1: 4.339

C7H12FNO (±0.009 eV)

CN(C)CC(=O)/C=C/CF: 0.000
CN(C)CC(=O)/C=C\CF: 0.011

C9H12O3 (±0.01 eV)

C=C(C)CC(=O)/C=C\CC(=O)O: 0.000
C=C(C)CC(=O)/C=C/CC(=O)O: 0.010

C6H13NOS (±0.018 eV)

CC(C)CNC(=O)CS: 0.000
CCCNC(=O)CSC: 0.103
CCC(=O)N(C)CSC: 0.409
CCCN(C)C(=O)CS: 0.442
CCN(C)C(=O)CSC: 0.465

C9H14F2O2 (±0.01 eV)

CC(C)(C)[C@@H]1C(=O)OC[C@H]1C(F)F: 0.000
CC(C)(C)[C@@H]1C(=O)OC[C@@H]1C(F)F: 0.163